Heats of reaction (calculated, gas phase, 298.15 K, ±2 to 5 kJ/mol)

reaction	type	heat of reaction (kJ/mol)	Gibbs energy of reaction (kJ/mol)	log10 K
C=CCCC(N)(O)c1ccc(Cl)cc1 + O -> CC(O)CCC(N)(O)c1ccc(Cl)cc1	addition of water to the C=C bond	-55.7	-7.4	1.3
C=CCCC(N)(O)c1ccc(Cl)cc1 + O[N+](=O)[O-] -> C=CCCC(N)(O)c1ccc(Cl)cc1[N+](=O)[O-] + O	nitration of the aromatic ring with nitric acid	-93.4	-88.2	15.5
C=CCCC(N)(O)c1ccc(Cl)cc1 + C -> C=CCCC(N)O + Cc1ccc(Cl)cc1	exchange of groups with methane	27.2	10.0	-1.8
C=CCCC(N)(O)c1ccc(Cl)cc1 + C=CC=C -> NC(O)(CCC1CC=CCC1)c1ccc(Cl)cc1	Diels-Alder reaction with 1,3-butadiene	-160.2	-99.4	17.4
C=CCCC(N)(O)c1ccc(Cl)cc1 + ClCl -> C=CC(Cl)CC(N)(O)c1ccc(Cl)cc1 + Cl	chlorination of a saturated carbon	-120.1	-118.4	20.7
C=CCCC(N)(O)c1ccc(Cl)cc1 + Br -> NC(O)(CCCCBr)c1ccc(Cl)cc1	addition of hydrogen bromide to the C=C bond	-69.0	-23.1	4.1
C=CCCC(N)(O)c1ccc(Cl)cc1 + ClCl -> C=CCCC(N)(O)c1ccc(Cl)cc1Cl + Cl	chlorination of the aromatic ring	-109.1	-108.9	19.1
C=CCCC(N)(O)c1ccc(Cl)cc1 + ClCl -> C=CCCC(N)(O)c1ccc(Cl)c(Cl)c1 + Cl	chlorination of the aromatic ring	-114.6	-111.2	19.5
C#Cc1cccc(C(F)(F)F)n1 + ClCl -> C#Cc1cc(Cl)cc(C(F)(F)F)n1 + Cl	chlorination of the aromatic ring	-117.4	-115.2	20.2
C#Cc1cccc(C(F)(F)F)n1 + O[N+](=O)[O-] -> C#Cc1nc(C(F)(F)F)ccc1[N+](=O)[O-] + O	nitration of the aromatic ring with nitric acid	-91.4	-85.9	15.0
C#Cc1cccc(C(F)(F)F)n1 + [H][H] -> C=Cc1cccc(C(F)(F)F)n1	hydrogenation of the C#C bond to C=C	-187.7	-150.1	26.3
C#Cc1cccc(C(F)(F)F)n1 + O[N+](=O)[O-] -> C#Cc1ccc([N+](=O)[O-])c(C(F)(F)F)n1 + O	nitration of the aromatic ring with nitric acid	-80.3	-74.1	13.0
C#Cc1cccc(C(F)(F)F)n1 + ClCl -> C#Cc1nc(C(F)(F)F)ccc1Cl + Cl	chlorination of the aromatic ring	-112.6	-110.5	19.4
CC(=O)c1ccc2cc(C=O)oc2c1 + NO -> CC(=NO)c1ccc2cc(C=O)oc2c1 + O	oxime formation	-42.9	-36.2	6.3
CC(=O)c1ccc2cc(C=O)oc2c1 + OO -> CC(=O)c1ccc2cc(C(=O)O)oc2c1 + O	oxidation of the C(=O)-H group with hydrogen peroxide	-359.7	-353.9	62.0
CC(=O)c1ccc2cc(C=O)oc2c1 + CN -> CN=Cc1cc2ccc(C(C)=O)cc2o1 + O	imine formation with methylamine	-28.9	-23.3	4.1
CC(=O)c1ccc2cc(C=O)oc2c1 + O -> CC(O)(O)c1ccc2cc(C=O)oc2c1	hydration of the carbonyl group	-14.1	35.6	-6.2
CC(=O)c1ccc2cc(C=O)oc2c1 + CN -> CN=C(C)c1ccc2cc(C=O)oc2c1 + O	imine formation with methylamine	-0.6	4.9	-0.9
CC(=O)c1ccc2cc(C=O)oc2c1 + [H][H] -> CC(=O)c1ccc2cc(CO)oc2c1	hydrogenation of the C=O bond	-71.4	-36.4	6.4
CC(=O)c1ccc2cc(C=O)oc2c1 + NO -> CC(=O)c1ccc2cc(C=NO)oc2c1 + O	oxime formation	-61.3	-53.6	9.4
CC(=O)c1ccc2cc(C=O)oc2c1 + C -> C=O + CC(=O)c1ccc2cc(C)oc2c1	exchange of groups with methane	31.3	25.5	-4.5
CCCC(=O)S + C -> CC + CCC(=O)S	exchange of groups with methane	11.1	6.3	-1.1
CCCC(=O)S + C -> CC(=O)S + CCC	exchange of groups with methane	12.5	3.1	-0.5
CCCC(=O)S + ClCl -> CC(Cl)CC(=O)S + Cl	chlorination of a saturated carbon	-127.9	-125.3	22.0
CCCC(=O)S + ClCl -> CCC(Cl)C(=O)S + Cl	chlorination of a saturated carbon	-113.4	-110.4	19.3
Cc1ccc(C#CCC(F)(F)F)cc1 + O[N+](=O)[O-] -> Cc1ccc(C#CCC(F)(F)F)c([N+](=O)[O-])c1 + O	nitration of the aromatic ring with nitric acid	-110.2	-103.4	18.1
Cc1ccc(C#CCC(F)(F)F)cc1 + ClCl -> Cc1ccc(C#CC(Cl)C(F)(F)F)cc1 + Cl	chlorination of a saturated carbon	-91.4	-88.4	15.5
Cc1ccc(C#CCC(F)(F)F)cc1 + C -> CCC#Cc1ccc(C)cc1 + FC(F)F	exchange of groups with methane	30.1	20.4	-3.6
Cc1ccc(C#CCC(F)(F)F)cc1 + ClCl -> FC(F)(F)CC#Cc1ccc(CCl)cc1 + Cl	chlorination of a saturated carbon	-112.3	-107.6	18.8
Cc1ccc(C#CCC(F)(F)F)cc1 + C -> CC#Cc1ccc(C)cc1 + CC(F)(F)F	exchange of groups with methane	-6.2	-16.6	2.9
Cc1ccc(C#CCC(F)(F)F)cc1 + ClCl -> Cc1ccc(C#CCC(F)(F)F)c(Cl)c1 + Cl	chlorination of the aromatic ring	-120.4	-117.5	20.6
Cc1ccc(C#CCC(F)(F)F)cc1 + O[N+](=O)[O-] -> Cc1ccc(C#CCC(F)(F)F)cc1[N+](=O)[O-] + O	nitration of the aromatic ring with nitric acid	-116.1	-106.1	18.6
Cc1ccc(C#CCC(F)(F)F)cc1 + [H][H] -> Cc1ccc(C=CCC(F)(F)F)cc1	hydrogenation of the C#C bond to C=C	-172.5	-135.1	23.7
CCc1cccc(C(=O)NCC(=O)OC)c1 + ClCl -> CCc1cc(C(=O)NCC(=O)OC)ccc1Cl + Cl	chlorination of the aromatic ring	-125.0	-121.3	21.2
CCc1cccc(C(=O)NCC(=O)OC)c1 + ClCl -> COC(=O)CNC(=O)c1cccc(C(C)Cl)c1 + Cl	chlorination of a saturated carbon	-125.7	-121.2	21.2
CCc1cccc(C(=O)NCC(=O)OC)c1 + C -> CC + COC(=O)CNC(=O)c1cccc(C)c1	exchange of groups with methane	11.3	5.2	-0.9
CCc1cccc(C(=O)NCC(=O)OC)c1 + ClCl -> COC(=O)CNC(=O)c1cccc(CCCl)c1 + Cl	chlorination of a saturated carbon	-119.4	-117.0	20.5
CCc1cccc(C(=O)NCC(=O)OC)c1 + ClCl -> CCc1cccc(C(=O)NCC(=O)OC)c1Cl + Cl	chlorination of the aromatic ring	-110.8	-106.0	18.6
CCc1cccc(C(=O)NCC(=O)OC)c1 + O -> CCc1cccc(C(=O)NCC(=O)O)c1 + CO	hydrolysis of the C(=O)-O bond	21.8	16.3	-2.9
CCc1cccc(C(=O)NCC(=O)OC)c1 + O[N+](=O)[O-] -> CCc1cc(C(=O)NCC(=O)OC)ccc1[N+](=O)[O-] + O	nitration of the aromatic ring with nitric acid	-112.4	-104.3	18.3
CCc1cccc(C(=O)NCC(=O)OC)c1 + O -> CCc1cccc(C(=O)O)c1 + COC(=O)CN	hydrolysis of the C(=O)-N bond	22.4	13.3	-2.3
CC(=O)c1nc(Br)co1 + ClCl -> CC(=O)c1nc(Br)c(Cl)o1 + Cl	chlorination of the aromatic ring	-103.7	-101.8	17.8
CC(=O)c1nc(Br)co1 + O -> CC(O)(O)c1nc(Br)co1	hydration of the carbonyl group	-19.8	30.4	-5.3
CC(=O)c1nc(Br)co1 + NO -> CC(=NO)c1nc(Br)co1 + O	oxime formation	-53.5	-46.1	8.1
CC(=O)c1nc(Br)co1 + [H][H] -> CC(O)c1nc(Br)co1	hydrogenation of the C=O bond	-67.6	-29.7	5.2
CC(=O)c1nc(Br)co1 + CN -> CN=C(C)c1nc(Br)co1 + O	imine formation with methylamine	-12.6	-7.8	1.4
CC(=O)c1nc(Br)co1 + C#N -> CC(O)(C#N)c1nc(Br)co1	addition of hydrogen cyanide to the carbonyl group	-35.7	13.3	-2.3
CC(=O)c1nc(Br)co1 + ClCl -> O=C(CCl)c1nc(Br)co1 + Cl	chlorination of a saturated carbon	-96.4	-93.8	16.4
CC(=O)c1nc(Br)co1 + O[N+](=O)[O-] -> CC(=O)c1nc(Br)c([N+](=O)[O-])o1 + O	nitration of the aromatic ring with nitric acid	-76.9	-71.2	12.5
C#Cc1cc(O)cc(C#C)c1 + [H][H] -> C#Cc1cc(O)cc(C=C)c1	hydrogenation of the C#C bond to C=C	-173.0	-136.5	23.9
C#Cc1cc(O)cc(C#C)c1 + O[N+](=O)[O-] -> C#Cc1cc(O)cc(C#C)c1[N+](=O)[O-] + O	nitration of the aromatic ring with nitric acid	-92.9	-88.5	15.5
C#Cc1cc(O)cc(C#C)c1 + ClCl -> C#Cc1cc(O)cc(C#C)c1Cl + Cl	chlorination of the aromatic ring	-110.9	-108.5	19.0
C#Cc1cc(O)cc(C#C)c1 + C -> C#C + C#Cc1cc(C)cc(O)c1	exchange of groups with methane	30.2	27.5	-4.8
C#Cc1cc(O)cc(C#C)c1 + ClCl -> C#Cc1cc(O)c(Cl)c(C#C)c1 + Cl	chlorination of the aromatic ring	-123.5	-120.4	21.1
C#Cc1cc(O)cc(C#C)c1 + O[N+](=O)[O-] -> C#Cc1cc(O)c([N+](=O)[O-])c(C#C)c1 + O	nitration of the aromatic ring with nitric acid	-114.4	-106.0	18.6
CCC(C)(C)OC(F)(F)F + ClCl -> CC(C)(CCCl)OC(F)(F)F + Cl	chlorination of a saturated carbon	-115.5	-113.9	20.0
CCC(C)(C)OC(F)(F)F + C -> CC + CCC(C)OC(F)(F)F	exchange of groups with methane	14.6	7.7	-1.4
CCC(C)(C)OC(F)(F)F + ClCl -> CCC(C)(CCl)OC(F)(F)F + Cl	chlorination of a saturated carbon	-112.5	-109.6	19.2
C=NOC(=O)CC1CCC1 + [H][H] -> C=NOC(=O)CCCCC	opening of the four-membered ring with hydrogen	-142.0	-113.8	19.9
C=NOC(=O)CC1CCC1 + [H][H] -> C=NOC(=O)CC(C)CC	opening of the four-membered ring with hydrogen	-146.3	-117.3	20.6
C=NOC(=O)CC1CCC1 + C -> C=NOC=O + CCC1CCC1	exchange of groups with methane	34.7	26.2	-4.6
C=NOC(=O)CC1CCC1 + [H][H] -> CNOC(=O)CC1CCC1	hydrogenation of the C=N bond	-91.8	-56.5	9.9
C=NOC(=O)CC1CCC1 + C -> C=NOC(C)=O + CC1CCC1	exchange of groups with methane	11.7	2.7	-0.5
C=NOC(=O)CC1CCC1 + ClCl -> C=NOC(=O)CC1(Cl)CCC1 + Cl	chlorination of a saturated carbon	-133.5	-130.1	22.8
C=NOC(=O)CC1CCC1 + ClCl -> C=NOC(=O)CC1CCC1Cl + Cl	chlorination of a saturated carbon	-136.0	-135.2	23.7
C[Si](C)(C)CP(COc1ccc[nH]1)C(F)(F)c1cncnc1 + O[N+](=O)[O-] -> C[Si](C)(C)CP(COc1ccc([N+](=O)[O-])[nH]1)C(F)(F)c1cncnc1 + O	nitration of the aromatic ring with nitric acid	-131.1	-124.4	21.8
C[Si](C)(C)CP(COc1ccc[nH]1)C(F)(F)c1cncnc1 + C -> C[Si](C)(C)CP(COc1ccc[nH]1)C(F)F + Cc1cncnc1	exchange of groups with methane	24.5	4.9	-0.9
C[Si](C)(C)CP(COc1ccc[nH]1)C(F)(F)c1cncnc1 + ClCl -> C[Si](C)(C)CP(COc1ccc[nH]1)C(F)(F)c1cnc(Cl)nc1 + Cl	chlorination of the aromatic ring	-126.0	-122.6	21.5
C[Si](C)(C)CP(COc1ccc[nH]1)C(F)(F)c1cncnc1 + O[N+](=O)[O-] -> C[Si](C)(C)CP(COc1ccc[nH]1)C(F)(F)c1cncnc1[N+](=O)[O-] + O	nitration of the aromatic ring with nitric acid	-89.8	-83.4	14.6
C[Si](C)(C)CP(COc1ccc[nH]1)C(F)(F)c1cncnc1 + ClCl -> C[Si](C)(CCl)CP(COc1ccc[nH]1)C(F)(F)c1cncnc1 + Cl	chlorination of a saturated carbon	-108.3	-106.5	18.7
C[Si](C)(C)CP(COc1ccc[nH]1)C(F)(F)c1cncnc1 + ClCl -> C[Si](C)(C)CP(COc1cc(Cl)c[nH]1)C(F)(F)c1cncnc1 + Cl	chlorination of the aromatic ring	-111.5	-110.4	19.3
C[Si](C)(C)CP(COc1ccc[nH]1)C(F)(F)c1cncnc1 + ClCl -> C[Si](C)(C)CP(C(Cl)Oc1ccc[nH]1)C(F)(F)c1cncnc1 + Cl	chlorination of a saturated carbon	-122.9	-121.1	21.2
Cc1ccc(F)cc1C + O[N+](=O)[O-] -> Cc1ccc(F)c([N+](=O)[O-])c1C + O	nitration of the aromatic ring with nitric acid	-95.1	-90.9	15.9
Cc1ccc(F)cc1C + ClCl -> Cc1ccc(F)cc1CCl + Cl	chlorination of a saturated carbon	-112.2	-109.8	19.2
Cc1ccc(F)cc1C + ClCl -> Cc1cc(F)ccc1CCl + Cl	chlorination of a saturated carbon	-114.3	-112.0	19.6
Cc1ccc(F)cc1C + ClCl -> Cc1cc(F)c(Cl)cc1C + Cl	chlorination of the aromatic ring	-112.6	-110.7	19.4
Cc1ccc(F)cc1C + ClCl -> Cc1cc(F)cc(Cl)c1C + Cl	chlorination of the aromatic ring	-118.8	-117.4	20.6
Cc1ccc(F)cc1C + O[N+](=O)[O-] -> Cc1cc(F)c([N+](=O)[O-])cc1C + O	nitration of the aromatic ring with nitric acid	-101.6	-96.2	16.8